**Bond dissociation enthalpy by substituent, calculated (gas phase, 298.15 K, ±0.03 eV)**

substituent  molecule                                  product                                           bond dissociation enthalpy (eV)
aminomethyl  CC(=O)OCNS(=O)(=O)c1cccc(CN)c1            CC(=O)OCNS(=O)(=O)c1c[c]cc(CN)c1 + [H]            4.901
fluoro       CC(=O)OCNS(=O)(=O)c1cccc(F)c1             CC(=O)OCNS(=O)(=O)c1c[c]cc(F)c1 + [H]             4.922
formyl       CC(=O)OCNS(=O)(=O)c1cccc(C=O)c1           CC(=O)OCNS(=O)(=O)c1c[c]cc(C=O)c1 + [H]           4.930
amino        CC(=O)OCNS(=O)(=O)c1cccc(N)c1             CC(=O)OCNS(=O)(=O)c1c[c]cc(N)c1 + [H]             4.888
chloro       CC(=O)OCNS(=O)(=O)c1cccc(Cl)c1            CC(=O)OCNS(=O)(=O)c1c[c]cc(Cl)c1 + [H]            4.922
nitro        CC(=O)OCNS(=O)(=O)c1cccc([N+](=O)[O-])c1  CC(=O)OCNS(=O)(=O)c1c[c]cc([N+](=O)[O-])c1 + [H]  4.959
H            CC(=O)OCNS(=O)(=O)c1ccccc1                CC(=O)OCNS(=O)(=O)c1c[c]ccc1 + [H]                4.909
carboxy      CC(=O)OCNS(=O)(=O)c1cccc(C(=O)O)c1        CC(=O)OCNS(=O)(=O)c1c[c]cc(C(=O)O)c1 + [H]        4.930